# Bonds broken and formed (calculated, isolated molecules, 298.15 K, bond dissociation enthalpies in kJ/mol, ±1.8 kJ/mol)

CC(=S)[N+](=O)[O-] + methane (C) -> CCC(=S)[N+](=O)[O-] + hydrogen ([H][H]); broken C-H in CC(=S)[N+](=O)[O-] 348.2, C-H in methane (C) 438.0; formed C-C in CCC(=S)[N+](=O)[O-] 300.0, H-H in hydrogen ([H][H]) 435.4; ΔH 786.2 - 735.4 = 50.8 kJ/mol